Acidities of Cc1ncc(S)cn1, calculated (isolated molecules, 298.15 K, ±1.9 kJ/mol)

ion formed	atom	deprotonation enthalpy (kJ/mol)
Cc1ncc([S-])cn1	S	1381.0